A relaxed molecule: calculated positions (Å); atoms in the order of the SMILES, hydrogens last

# CC(=O)[C@](O)(C#N)CB(O)O

atom x y z
C1 0.483 -0.328 -2.076
C2 0.033 0.767 -1.164
O3 -0.733 1.645 -1.486
C4 0.569 0.782 0.289
O5 -0.110 1.783 1.005
C6 2.011 1.108 0.201
N7 3.142 1.330 0.099
C8 0.382 -0.572 0.980
B9 -1.134 -1.013 1.143
O10 -1.444 -2.314 0.900
O11 -2.108 -0.149 1.521
H12 -0.043 -1.247 -1.812
H13 1.550 -0.513 -1.962
H14 0.250 -0.064 -3.103
H15 -0.508 2.356 0.329
H16 0.958 -1.335 0.460
H17 0.823 -0.479 1.977
H18 -2.373 -2.496 1.066
H19 -1.749 0.738 1.631